Calculated conformers (gas phase, atoms numbered as in the SMILES, hydrogens last, ±0.4 kJ/mol)

**c1coc(-c2ccc(C3CCC3)cc2)c1**

{"conformer": "1", "shape": "O3-C4-C5-C6 0°; C7-C8-C9-C10 127°", "delta_e_kj_per_mol": 0.00}
{"conformer": "2", "shape": "O3-C4-C5-C6 3°; C7-C8-C9-C10 22°", "delta_e_kj_per_mol": 6.52}

**CC#CCC(=O)C(=O)COC(F)(F)F**

{"conformer": "1", "shape": "C3-C4-C5-O6 0°; C4-C5-C7-O8 2°; C5-C7-C9-O10 180°; C7-C9-O10-C11 -96°; C9-O10-C11-F12 -67°", "delta_e_kj_per_mol": 0.00}
{"conformer": "2", "shape": "C3-C4-C5-O6 1°; C4-C5-C7-O8 0°; C5-C7-C9-O10 180°; C7-C9-O10-C11 -180°; C9-O10-C11-F12 -60°", "delta_e_kj_per_mol": 0.01}
{"conformer": "3", "shape": "C3-C4-C5-O6 -114°; C4-C5-C7-O8 26°; C5-C7-C9-O10 179°; C7-C9-O10-C11 -94°; C9-O10-C11-F12 173°", "delta_e_kj_per_mol": 0.08}
{"conformer": "4", "shape": "C3-C4-C5-O6 107°; C4-C5-C7-O8 -18°; C5-C7-C9-O10 -180°; C7-C9-O10-C11 -98°; C9-O10-C11-F12 -66°", "delta_e_kj_per_mol": 0.62}
{"conformer": "5", "shape": "C3-C4-C5-O6 109°; C4-C5-C7-O8 -21°; C5-C7-C9-O10 180°; C7-C9-O10-C11 179°; C9-O10-C11-F12 -60°", "delta_e_kj_per_mol": 0.63}

**C[C@@]1(OC[N+](=O)[O-])N[C@@H](C#N)[C@@H](C#N)[C@@H]2N[C@@H]21**

{"conformer": "1", "shape": "C1-C2-O3-C4 75°; C2-O3-C4-N5 92°; O3-C4-N5-O6 8°", "delta_e_kj_per_mol": 0.00}
{"conformer": "2", "shape": "C1-C2-O3-C4 159°; C2-O3-C4-N5 -92°; O3-C4-N5-O6 6°", "delta_e_kj_per_mol": 5.09}
{"conformer": "3", "shape": "C1-C2-O3-C4 -180°; C2-O3-C4-N5 93°; O3-C4-N5-O6 3°", "delta_e_kj_per_mol": 6.12}
{"conformer": "4", "shape": "C1-C2-O3-C4 -177°; C2-O3-C4-N5 95°; O3-C4-N5-O6 -1°", "delta_e_kj_per_mol": 6.27}
{"conformer": "5", "shape": "C1-C2-O3-C4 -89°; C2-O3-C4-N5 -106°; O3-C4-N5-O6 -24°", "delta_e_kj_per_mol": 11.45}